Conformers, calculated (gas phase, atoms numbered as in the SMILES, hydrogens last, machine-learned potential, ±0.4 kJ/mol)

C=CN(C)C(=O)O

| conformer | shape | ΔE (kJ/mol) |
| --- | --- | --- |
| 1 | C1-C2-N3-C4 0°; C2-N3-C5-O6 -180°; N3-C5-O7-H14 -180° | 0.0 |
| 2 | C1-C2-N3-C4 0°; C2-N3-C5-O6 0°; N3-C5-O7-H14 -180° | 1.6 |
| 3 | C1-C2-N3-C4 -180°; C2-N3-C5-O6 0°; N3-C5-O7-H14 -180° | 18.0 |
| 4 | C1-C2-N3-C4 -180°; C2-N3-C5-O6 -180°; N3-C5-O7-H14 180° | 21.5 |

C=CN(CC#N)C(=O)O

| conformer | shape | ΔE (kJ/mol) |
| --- | --- | --- |
| 1 | C1-C2-N3-C4 -4°; C2-N3-C4-C5 74°; C2-N3-C7-O8 -179°; N3-C7-O9-H15 180° | 0.0 |
| 2 | C1-C2-N3-C4 -4°; C2-N3-C4-C5 77°; C2-N3-C7-O8 3°; N3-C7-O9-H15 180° | 2.8 |
| 3 | C1-C2-N3-C4 -175°; C2-N3-C4-C5 85°; C2-N3-C7-O8 7°; N3-C7-O9-H15 180° | 18.0 |
| 4 | C1-C2-N3-C4 -16°; C2-N3-C4-C5 79°; C2-N3-C7-O8 169°; N3-C7-O9-H15 -18° | 32.4 |

C=CN(N)C(=O)O

| conformer | shape | ΔE (kJ/mol) |
| --- | --- | --- |
| 1 | C1-C2-N3-N4 0°; C2-N3-N4-H11 -59°; C2-N3-C5-O6 0°; N3-C5-O7-H13 0° | 0.0 |
| 2 | C1-C2-N3-N4 0°; C2-N3-N4-H11 123°; C2-N3-C5-O6 180°; N3-C5-O7-H13 -180° | 2.9 |
| 3 | C1-C2-N3-N4 0°; C2-N3-N4-H11 -59°; C2-N3-C5-O6 0°; N3-C5-O7-H13 -180° | 10.2 |
| 4 | C1-C2-N3-N4 -180°; C2-N3-N4-H11 122°; C2-N3-C5-O6 0°; N3-C5-O7-H13 180° | 15.6 |
| 5 | C1-C2-N3-N4 -180°; C2-N3-N4-H11 -123°; C2-N3-C5-O6 -178°; N3-C5-O7-H13 -180° | 16.7 |

C=CN(OC)C(=O)O

| conformer | shape | ΔE (kJ/mol) |
| --- | --- | --- |
| 1 | C1-C2-N3-O4 4°; C2-N3-O4-C5 -99°; C2-N3-C6-O7 7°; N3-C6-O8-H15 -179° | 0.0 |
| 2 | C1-C2-N3-O4 -3°; C2-N3-O4-C5 104°; C2-N3-C6-O7 176°; N3-C6-O8-H15 -178° | 2.2 |
| 3 | C1-C2-N3-O4 -7°; C2-N3-O4-C5 95°; C2-N3-C6-O7 -22°; N3-C6-O8-H15 -9°; hydrogen bond O8-H···O4 1.93 Å | 3.9 |
| 4 | C1-C2-N3-O4 -176°; C2-N3-O4-C5 -99°; C2-N3-C6-O7 7°; N3-C6-O8-H15 -179° | 12.0 |
| 5 | C1-C2-N3-O4 175°; C2-N3-O4-C5 95°; C2-N3-C6-O7 -25°; N3-C6-O8-H15 -10°; hydrogen bond O8-H···O4 1.92 Å | 15.8 |

C=CN(S)C(=O)O

| conformer | shape | ΔE (kJ/mol) |
| --- | --- | --- |
| 1 | C1-C2-N3-S4 -4°; C2-N3-S4-H11 83°; C2-N3-C5-O6 2°; N3-C5-O7-H12 0° | 0.0 |
| 2 | C1-C2-N3-S4 0°; C2-N3-S4-H11 -180°; C2-N3-C5-O6 180°; N3-C5-O7-H12 180° | 5.1 |
| 3 | C1-C2-N3-S4 0°; C2-N3-S4-H11 -180°; C2-N3-C5-O6 0°; N3-C5-O7-H12 -180° | 12.7 |
| 4 | C1-C2-N3-S4 -174°; C2-N3-S4-H11 88°; C2-N3-C5-O6 0°; N3-C5-O7-H12 -1° | 15.0 |
| 5 | C1-C2-N3-S4 -179°; C2-N3-S4-H11 180°; C2-N3-C5-O6 -180°; N3-C5-O7-H12 180° | 25.2 |

C=CNC(=O)O

| conformer | shape | ΔE (kJ/mol) |
| --- | --- | --- |
| 1 | C1-C2-N3-C4 180°; C2-N3-C4-O5 0°; N3-C4-O6-H11 180° | 0.0 |
| 2 | C1-C2-N3-C4 179°; C2-N3-C4-O5 -179°; N3-C4-O6-H11 -180° | 4.8 |
| 3 | C1-C2-N3-C4 0°; C2-N3-C4-O5 0°; N3-C4-O6-H11 -180° | 7.4 |
| 4 | C1-C2-N3-C4 1°; C2-N3-C4-O5 179°; N3-C4-O6-H11 180° | 16.0 |
| 5 | C1-C2-N3-C4 -180°; C2-N3-C4-O5 0°; N3-C4-O6-H11 0° | 32.0 |